## Computed conformers (isolated molecules, atoms numbered as in the SMILES, hydrogens last, ±0.4 kJ/mol)

### O/N=C/[C@@H]1CCC[C@H]2CCCCCC[C@@H]21

| conformer | shape | relative energy (kJ/mol) |
| --- | --- | --- |
| 1 | H16-O1-N2-C3 180°; N2-C3-C4-C5 -113°; C3 on C4 axial; C9 on C8 equatorial; C14 on C15 equatorial | 0.00 |
| 2 | H16-O1-N2-C3 -180°; N2-C3-C4-C5 -121°; C3 on C4 axial; C9 on C8 equatorial; C14 on C15 equatorial | 1.39 |
| 3 | H16-O1-N2-C3 -180°; N2-C3-C4-C5 -8°; C3 on C4 axial; C9 on C8 equatorial; C14 on C15 equatorial | 4.56 |
| 4 | H16-O1-N2-C3 -179°; N2-C3-C4-C5 110°; C3 on C4 axial; C9 on C8 equatorial; C14 on C15 equatorial | 5.83 |

### O/N=C/[C@@H]1CCC[C@H]2CCCCCC[C@H]21

| conformer | shape | relative energy (kJ/mol) |
| --- | --- | --- |
| 1 | H16-O1-N2-C3 179°; N2-C3-C4-C5 136°; C3 on C4 axial; C9 on C8 equatorial; C14 on C15 axial | 0.00 |
| 2 | H16-O1-N2-C3 -180°; N2-C3-C4-C5 -10°; C3 on C4 axial; C9 on C8 equatorial; C14 on C15 axial | 0.51 |
| 3 | H16-O1-N2-C3 -180°; N2-C3-C4-C5 -121°; C3 on C4 axial; C9 on C8 equatorial; C14 on C15 axial | 1.82 |

### O/N=C/[C@@H]1CCC[C@@H]2CCCCNC[C@H]21

| conformer | shape | relative energy (kJ/mol) |
| --- | --- | --- |
| 1 | H16-O1-N2-C3 -180°; N2-C3-C4-C5 -111°; C3 on C4 equatorial; C9 on C8 equatorial; C14 on C15 equatorial | 0.00 |
| 2 | H16-O1-N2-C3 179°; N2-C3-C4-C5 -110°; C3 on C4 equatorial; C9 on C8 equatorial; C14 on C15 equatorial | 2.56 |
| 3 | H16-O1-N2-C3 -180°; N2-C3-C4-C5 -113°; C3 on C4 equatorial; C9 on C8 equatorial; C14 on C15 equatorial | 5.87 |

### O/N=C/[C@@H]1CCC[C@@H]2CCCOC[C@]21B(O)O

| conformer | shape | relative energy (kJ/mol) |
| --- | --- | --- |
| 1 | H18-O1-N2-C3 0°; N2-C3-C4-C5 -121°; C13-C14-B15-O16 158°; C14-B15-O16-H36 178°; C14-B15-O17-H37 -1°; C3 on C4 equatorial; C9 on C8 equatorial; C13 on C14 equatorial; B15 on C14 axial; hydrogen bond O17-H···O12 1.85 Å | 0.00 |
| 2 | H18-O1-N2-C3 179°; N2-C3-C4-C5 -114°; C13-C14-B15-O16 -135°; C14-B15-O16-H36 180°; C14-B15-O17-H37 -177°; C3 on C4 equatorial; C9 on C8 equatorial; C13 on C14 equatorial; B15 on C14 axial | 16.34 |
| 3 | H18-O1-N2-C3 -176°; N2-C3-C4-C5 109°; C13-C14-B15-O16 171°; C14-B15-O16-H36 180°; C14-B15-O17-H37 -180°; C3 on C4 equatorial; C9 on C8 equatorial; C13 on C14 equatorial; B15 on C14 axial | 19.31 |
| 4 | H18-O1-N2-C3 0°; N2-C3-C4-C5 17°; C13-C14-B15-O16 10°; C14-B15-O16-H36 -1°; C14-B15-O17-H37 -176°; C3 on C4 equatorial; C9 on C8 equatorial; C13 on C14 equatorial; B15 on C14 axial | 36.51 |

### O/N=C/[C@@H]1CCC[C@H]2CCCOC[C@@]21B(O)O

| conformer | shape | relative energy (kJ/mol) |
| --- | --- | --- |
| 1 | H18-O1-N2-C3 -179°; N2-C3-C4-C5 -121°; C13-C14-B15-O16 28°; C14-B15-O16-H36 -1°; C14-B15-O17-H37 179°; C3 on C4 axial; C9 on C8 equatorial; C13 on C14 equatorial; B15 on C14 axial; hydrogen bond O16-H···O12 1.74 Å | 0.00 |
| 2 | H18-O1-N2-C3 -179°; N2-C3-C4-C5 -120°; C13-C14-B15-O16 -64°; C14-B15-O16-H36 176°; C14-B15-O17-H37 -178°; C3 on C4 axial; C9 on C8 equatorial; C13 on C14 equatorial; B15 on C14 axial | 18.06 |
| 3 | H18-O1-N2-C3 -1°; N2-C3-C4-C5 -122°; C13-C14-B15-O16 -64°; C14-B15-O16-H36 176°; C14-B15-O17-H37 -178°; C3 on C4 axial; C9 on C8 equatorial; C13 on C14 equatorial; B15 on C14 axial | 38.45 |
| 4 | H18-O1-N2-C3 178°; N2-C3-C4-C5 23°; C13-C14-B15-O16 111°; C14-B15-O16-H36 -177°; C14-B15-O17-H37 175° | 40.29 |

### O/N=C/[C@@H]1CCC[C@H]2CCCOC[C@]21B(O)O

| conformer | shape | relative energy (kJ/mol) |
| --- | --- | --- |
| 1 | H18-O1-N2-C3 -176°; N2-C3-C4-C5 112°; C13-C14-B15-O16 165°; C14-B15-O16-H36 180°; C14-B15-O17-H37 -176°; C3 on C4 equatorial; C9 on C8 axial; C13 on C14 equatorial; B15 on C14 axial | 0.00 |
| 2 | H18-O1-N2-C3 179°; N2-C3-C4-C5 -110°; C13-C14-B15-O16 119°; C14-B15-O16-H36 -179°; C14-B15-O17-H37 179°; C3 on C4 equatorial; C9 on C8 axial; C13 on C14 equatorial; B15 on C14 axial | 2.59 |
| 3 | H18-O1-N2-C3 -180°; N2-C3-C4-C5 1°; C13-C14-B15-O16 114°; C14-B15-O16-H36 -177°; C14-B15-O17-H37 178°; C3 on C4 equatorial; C9 on C8 axial; C13 on C14 equatorial; B15 on C14 axial | 6.15 |
| 4 | H18-O1-N2-C3 -1°; N2-C3-C4-C5 2°; C13-C14-B15-O16 62°; C14-B15-O16-H36 179°; C14-B15-O17-H37 176°; C3 on C4 equatorial; C9 on C8 axial; C13 on C14 equatorial; B15 on C14 axial | 22.59 |